Bonds broken and formed (calculated, gas phase, 298.15 K, bond dissociation enthalpies in kJ/mol, ±2 kJ/mol)

OC(Cl)c1ccccc1 + ClCl → Clc1ccccc1 + OC(Cl)Cl; broken C-C in OC(Cl)c1ccccc1 414.3, Cl-Cl in ClCl 242.0; formed C-Cl in Clc1ccccc1 405.4, C-Cl in OC(Cl)Cl 331.4; ΔH 656.3 - 736.8 = -80.5 kJ/mol